Bond lengths and angles, calculated (gas phase, atoms numbered as in the SMILES, hydrogens last)

CN(Cc1ccc(F)cc1)C(=O)C[SiH3]:

bond: length (Å)
C1-N2: 1.447
N2-C3: 1.459
C3-C4: 1.507
C4:C5: 1.398
C5:C6: 1.388
C6:C7: 1.385
C7-F8: 1.343
C7:C9: 1.381
C9:C10: 1.393
N2-C11: 1.359
C11=O12: 1.229
C11-C13: 1.512
C13-Si14: 1.882
C10:C4: 1.392
C1-H15: 1.083
C1-H16: 1.092
C1-H17: 1.090
C3-H18: 1.091
C3-H19: 1.086
C5-H20: 1.082
C6-H21: 1.080
C9-H22: 1.080
C10-H23: 1.082
C13-H24: 1.092
C13-H25: 1.092
Si14-H26: 1.471
Si14-H27: 1.471
Si14-H28: 1.481

angle: value (degrees)
C1-N2-C3: 115.8
C1-N2-C11: 124.6
C3-N2-C11: 118.5
N2-C3-C4: 112.4
C3-C4-C5: 119.8
C3-C4-C10: 121.1
C5-C4-C10: 119.0
C4-C5-C6: 120.7
C5-C6-C7: 118.6
C6-C7-F8: 118.8
C6-C7-C9: 122.4
F8-C7-C9: 118.9
C7-C9-C10: 118.2
C9-C10-C4: 121.1

CN(Cc1ccc(F)cc1)C(=O)C[Si](C)(C)C:

bond: length (Å)
C1-N2: 1.447
N2-C3: 1.458
C3-C4: 1.508
C4:C5: 1.398
C5:C6: 1.388
C6:C7: 1.385
C7-F8: 1.344
C7:C9: 1.381
C9:C10: 1.393
N2-C11: 1.366
C11=O12: 1.228
C11-C13: 1.502
C13-Si14: 1.896
Si14-C15: 1.861
Si14-C16: 1.869
Si14-C17: 1.867
C10:C4: 1.392
C1-H18: 1.092
C1-H19: 1.082
C1-H20: 1.092
C3-H21: 1.086
C3-H22: 1.091
C5-H23: 1.082
C6-H24: 1.080
C9-H25: 1.080
C10-H26: 1.083
C13-H27: 1.088
C13-H28: 1.090
C15-H29: 1.091
C15-H30: 1.090
C15-H31: 1.091
C16-H32: 1.091
C16-H33: 1.092
C16-H34: 1.092
C17-H35: 1.091
C17-H36: 1.091
C17-H37: 1.091

angle: value (degrees)
C1-N2-C3: 115.0
C1-N2-C11: 126.2
C3-N2-C11: 118.0
N2-C3-C4: 111.9
C3-C4-C5: 119.8
C3-C4-C10: 121.2
C5-C4-C10: 119.0
C4-C5-C6: 120.7
C5-C6-C7: 118.6
C6-C7-F8: 118.8
C6-C7-C9: 122.4
F8-C7-C9: 118.8
C7-C9-C10: 118.2
C9-C10-C4: 121.1

CN(Cc1ccc(N)cc1)C(=O)CC(F)F:

bond: length (Å)
C1-N2: 1.448
N2-C3: 1.460
C3-C4: 1.505
C4:C5: 1.391
C5:C6: 1.391
C6:C7: 1.394
C7-N8: 1.396
C7:C9: 1.399
C9:C10: 1.385
N2-C11: 1.355
C11=O12: 1.224
C11-C13: 1.520
C13-C14: 1.506
C14-F15: 1.358
C14-F16: 1.363
C10:C4: 1.397
C1-H17: 1.084
C1-H18: 1.090
C1-H19: 1.092
C3-H20: 1.092
C3-H21: 1.087
C5-H22: 1.083
C6-H23: 1.082
N8-H24: 1.006
N8-H25: 1.006
C9-H26: 1.083
C10-H27: 1.083
C13-H28: 1.091
C13-H29: 1.088
C14-H30: 1.085

angle: value (degrees)
C1-N2-C3: 115.7
C1-N2-C11: 125.2
C3-N2-C11: 118.8
N2-C3-C4: 112.5
C3-C4-C5: 121.6
C3-C4-C10: 120.1
C5-C4-C10: 118.3
C4-C5-C6: 121.3
C5-C6-C7: 120.3
C6-C7-N8: 120.8
C6-C7-C9: 118.7
N8-C7-C9: 120.5
C7-C9-C10: 120.6
C9-C10-C4: 120.9

CN(Cc1ccc(N)cc1)C(=O)CCl:

bond: length (Å)
C1-N2: 1.448
N2-C3: 1.460
C3-C4: 1.505
C4:C5: 1.391
C5:C6: 1.391
C6:C7: 1.394
C7-N8: 1.397
C7:C9: 1.399
C9:C10: 1.385
N2-C11: 1.353
C11=O12: 1.224
C11-C13: 1.520
C13-Cl14: 1.785
C10:C4: 1.397
C1-H15: 1.083
C1-H16: 1.091
C1-H17: 1.091
C3-H18: 1.092
C3-H19: 1.087
C5-H20: 1.083
C6-H21: 1.082
N8-H22: 1.006
N8-H23: 1.006
C9-H24: 1.083
C10-H25: 1.083
C13-H26: 1.087
C13-H27: 1.082

angle: value (degrees)
C1-N2-C3: 115.6
C1-N2-C11: 125.7
C3-N2-C11: 118.5
N2-C3-C4: 112.4
C3-C4-C5: 121.6
C3-C4-C10: 120.1
C5-C4-C10: 118.3
C4-C5-C6: 121.2
C5-C6-C7: 120.3
C6-C7-N8: 120.8
C6-C7-C9: 118.7
N8-C7-C9: 120.4
C7-C9-C10: 120.6
C9-C10-C4: 120.9

CN(Cc1ccc(N)cc1)C(=O)CN:

bond: length (Å)
C1-N2: 1.448
N2-C3: 1.460
C3-C4: 1.506
C4:C5: 1.397
C5:C6: 1.386
C6:C7: 1.398
C7-N8: 1.397
C7:C9: 1.394
C9:C10: 1.391
N2-C11: 1.360
C11=O12: 1.224
C11-C13: 1.532
C13-N14: 1.447
C10:C4: 1.391
C1-H15: 1.093
C1-H16: 1.084
C1-H17: 1.090
C3-H18: 1.086
C3-H19: 1.091
C5-H20: 1.082
C6-H21: 1.083
N8-H22: 1.006
N8-H23: 1.006
C9-H24: 1.082
C10-H25: 1.083
C13-H26: 1.091
C13-H27: 1.091
N14-H28: 1.013
N14-H29: 1.012

angle: value (degrees)
C1-N2-C3: 115.8
C1-N2-C11: 123.8
C3-N2-C11: 118.6
N2-C3-C4: 112.6
C3-C4-C5: 120.3
C3-C4-C10: 121.5
C5-C4-C10: 118.2
C4-C5-C6: 120.9
C5-C6-C7: 120.6
C6-C7-N8: 120.4
C6-C7-C9: 118.7
N8-C7-C9: 120.8
C7-C9-C10: 120.3
C9-C10-C4: 121.3

CN(Cc1ccc([N+](=O)[O-])cc1)C(=O)CCCl:

bond: length (Å)
C1-N2: 1.448
N2-C3: 1.456
C3-C4: 1.508
C4:C5: 1.398
C5:C6: 1.387
C6:C7: 1.388
C7-N8: 1.469
N8=O9: 1.222
N8-O10: 1.222
C7:C11: 1.384
C11:C12: 1.390
N2-C13: 1.360
C13=O14: 1.225
C13-C15: 1.518
C15-C16: 1.513
C16-Cl17: 1.788
C12:C4: 1.393
C1-H18: 1.083
C1-H19: 1.092
C1-H20: 1.091
C3-H21: 1.091
C3-H22: 1.087
C5-H23: 1.082
C6-H24: 1.078
C11-H25: 1.078
C12-H26: 1.082
C15-H27: 1.091
C15-H28: 1.090
C16-H29: 1.084
C16-H30: 1.083

angle: value (degrees)
C1-N2-C3: 116.0
C1-N2-C13: 125.2
C3-N2-C13: 118.4
N2-C3-C4: 112.1
C3-C4-C5: 119.7
C3-C4-C12: 120.9
C5-C4-C12: 119.4
C4-C5-C6: 120.5
C5-C6-C7: 118.5
C6-C7-N8: 118.9
C6-C7-C11: 122.4
N8-C7-C11: 118.7
C7-N8-O9: 117.6
C7-N8-O10: 117.6